Acidities of COC(=N)CCC(=O)O, computed (gas phase, 298.15 K, ±0.5 kcal/mol)

{"ion_formed": "COC(=N)CCC(=O)[O-]", "atom": "O", "deprotonation_enthalpy_kcal_per_mol": 337.9}
{"ion_formed": "COC(=N)C[CH-]C(=O)O", "atom": "C", "deprotonation_enthalpy_kcal_per_mol": 360.4}